Calculated positions (Å), a molecule relaxed and distorted. Atoms in the order of the SMILES, hydrogens last

N[C@H]1CC[C@H]1C(F)(F)F

0.199 eV higher:
atom x y z
N1 -0.285 -0.106 2.025
C2 -0.034 0.654 0.838
C3 1.393 0.633 0.344
C4 0.800 0.643 -1.166
C5 -0.562 0.253 -0.596
C6 -0.929 -1.153 -0.806
F7 0.039 -2.012 -0.356
F8 -2.035 -1.524 -0.148
F9 -1.125 -1.431 -2.098
H10 -0.091 -1.096 1.878
H11 -1.261 -0.099 2.295
H12 -0.345 1.682 1.058
H13 1.829 -0.346 0.508
H14 2.037 1.432 0.594
H15 1.254 -0.004 -1.889
H16 0.798 1.691 -1.581
H17 -1.414 0.815 -0.969

Relaxed:
atom x y z
N1 -0.304 -0.123 2.027
C2 -0.055 0.651 0.841
C3 1.379 0.623 0.284
C4 0.800 0.666 -1.148
C5 -0.585 0.269 -0.588
C6 -0.914 -1.178 -0.784
F7 0.067 -1.997 -0.361
F8 -2.023 -1.529 -0.118
F9 -1.124 -1.468 -2.075
H10 -0.068 -1.095 1.888
H11 -1.275 -0.080 2.304
H12 -0.363 1.678 1.033
H13 1.854 -0.333 0.496
H14 2.040 1.428 0.590
H15 1.234 -0.011 -1.880
H16 0.780 1.670 -1.563
H17 -1.445 0.831 -0.948